Bonds broken and formed, computed (gas phase, 298.15 K, bond dissociation enthalpies in kcal/mol, machine-learned potential, ±0.6 kcal/mol):

C#CN1CCC(C(C)=O)CC1=O + chlorine (ClCl) → hydrogen chloride (Cl) + C#CN1CCC(C(=O)CCl)CC1=O
Broken: H-C in C#CN1CCC(C(C)=O)CC1=O 96.0, Cl-Cl in chlorine (ClCl) 57.8
Formed: H-Cl in hydrogen chloride (Cl) 103.0, C-Cl in C#CN1CCC(C(=O)CCl)CC1=O 75.7
ΔH = 153.8 - 178.7 = -24.9 kcal/mol